Calculated bonds broken and formed (isolated molecules, 298.15 K, bond dissociation enthalpies in kJ/mol, ±2 kJ/mol)

CC(=O)Nc1cn[nH]n1 + methane (C) -> CNc1cn[nH]n1 + acetaldehyde (CC=O)
Broken: N-C in CC(=O)Nc1cn[nH]n1 356.2, C-H in methane (C) 438.0
Formed: N-C in CNc1cn[nH]n1 304.9, C-H in acetaldehyde (CC=O) 372.9
ΔH = 794.2 - 677.8 = 116.4 kJ/mol

CC(=O)Nc1cnc(COc2ccccc2)o1 + chloromethane (CCl) -> methane (C) + CC(=O)Nc1cnc(C(Cl)Oc2ccccc2)o1
Broken: H-C in CC(=O)Nc1cnc(COc2ccccc2)o1 355.7, C-Cl in chloromethane (CCl) 349.7
Formed: H-C in methane (C) 438.0, C-Cl in CC(=O)Nc1cnc(C(Cl)Oc2ccccc2)o1 279.9
ΔH = 705.4 - 717.9 = -12.5 kJ/mol